## Isomers, calculated (isolated molecules, 298.15 K)

### C4H8ClNO2 (±0.4 kcal/mol)

| isomer | enthalpy above the lowest of these (kcal/mol) |
| --- | --- |
| NC(=O)CC[C@H](O)Cl | 0.0 |
| NCC(=O)OCCCl | 16.6 |
| C[C@H](CCl)C[N+](=O)[O-] | 76.1 |
| O=[N+]([O-])CCCCCl | 76.5 |

### C4H4F2N2 (±0.18 kcal/mol)

| isomer | enthalpy above the lowest of these (kcal/mol) |
| --- | --- |
| N#C[C@H]1N[C@@H]1C(F)F | 0.0 |
| N#C[C@H]1N[C@H]1C(F)F | 0.2 |

### C5H7NO2 (±0.18 kcal/mol)

| isomer | enthalpy above the lowest of these (kcal/mol) |
| --- | --- |
| N[C@H](C=O)/C=C/C=O | 0.0 |
| N[C@H](C=O)/C=C\C=O | 1.2 |